Acidities (computed, gas phase, 298.15 K, from a machine-learned potential, ±0.03 eV)

CN(C)c1c(Cc2nnno2)ncnc1N(C)C(F)C#N

| ion formed | atom | deprotonation enthalpy (eV) |
| --- | --- | --- |
| CN(C)c1c(Cc2nnno2)ncnc1N(C)[C-](F)C#N | C | 15.048 |

CN(C)c1c(F)cccc1S(C)(=O)=O

| ion formed | atom | deprotonation enthalpy (eV) |
| --- | --- | --- |
| [CH2-]S(=O)(=O)c1cccc(F)c1N(C)C | C | 15.735 |

CN(C)c1c[nH]cc1O

| ion formed | atom | deprotonation enthalpy (eV) |
| --- | --- | --- |
| CN(C)c1c[n-]cc1O | N | 15.492 |
| CN(C)c1c[nH]cc1[O-] | O | 15.578 |

CN(C)c1cc(C(N)=O)cc(N)c1F

| ion formed | atom | deprotonation enthalpy (eV) |
| --- | --- | --- |
| CN(C)c1cc(C([NH-])=O)cc(N)c1F | N | 15.319 |
| CN(C)c1cc(C(N)=O)cc([NH-])c1F | N | 15.469 |

CN(C)c1cc(CCCc2ccccc2)c2c(c1)CNCC2

| ion formed | atom | deprotonation enthalpy (eV) |
| --- | --- | --- |
| CN(C)c1cc(CCCc2ccccc2)c2c(c1)C[N-]CC2 | N | 16.698 |

CN(C)c1cc(CO)nc(NN)c1

| ion formed | atom | deprotonation enthalpy (eV) |
| --- | --- | --- |
| CN(C)c1cc(CO)nc([N-]N)c1 | N | 15.304 |
| CN(C)c1cc(C[O-])nc(NN)c1 | O | 16.064 |
| CN(C)c1cc(CO)nc(N[NH-])c1 | N | 16.174 |